# Heats of reaction, computed (isolated molecules, 298.15 K, machine-learned potential, ±0.7 kcal/mol)

| reaction | type | heat of reaction (kcal/mol) |
| --- | --- | --- |
| CC(C)c1oc2cc(CN)ccc2c1[N+](=O)[O-] + water, O → CC(C)c1cc2ccc(CN)cc2o1 + nitric acid, O[N+](=O)[O-] | reverse of the nitration of the aromatic ring with nitric acid | 28.9 |
| CC(C)c1oc2cc(CN)ccc2c1Cl + hydrogen chloride, Cl → CC(C)c1cc2ccc(CN)cc2o1 + chlorine, ClCl | reverse of the chlorination of the aromatic ring | 27.4 |
| ClC12COCNC1CCN2 + hydrogen chloride, Cl → C1CC2NCOCC2N1 + chlorine, ClCl | reverse of the chlorination of a saturated carbon | 38.9 |
| ClC12CCNC1COCN2 + hydrogen chloride, Cl → C1CC2NCOCC2N1 + chlorine, ClCl | reverse of the chlorination of a saturated carbon | 35.7 |
| O=CCC(CC(=O)O)C(Cl)C(=O)O + hydrogen chloride, Cl → O=CCC(CC(=O)O)CC(=O)O + chlorine, ClCl | reverse of the chlorination of a saturated carbon | 27.3 |
| O=C(O)CC(CC(=O)O)CC(O)O → O=CCC(CC(=O)O)CC(=O)O + water, O | reverse of the hydration of the carbonyl group | 7.9 |